## Reaction enthalpies from bond strengths, calculated (isolated molecules, 298.15 K, bond dissociation enthalpies in kJ/mol, machine-learned potential, ±1.9 kJ/mol)

FCC(F)Cl + hydrogen peroxide (OO) -> OC(F)Cl + OCF; broken C-C in FCC(F)Cl 382.9, O-O in hydrogen peroxide (OO) 209.5; formed C-O in OC(F)Cl 436.2, C-O in OCF 431.5; ΔH 592.4 - 867.7 = -275.3 kJ/mol

FCCC1CC1 + hydrogen peroxide (OO) -> OCCF + hydroxycyclopropane (OC1CC1); broken C-C in FCCC1CC1 415.9, O-O in hydrogen peroxide (OO) 209.5; formed C-O in OCCF 399.7, C-O in hydroxycyclopropane (OC1CC1) 429.6; ΔH 625.4 - 829.3 = -203.9 kJ/mol